Bond lengths and angles (computed, gas phase, atoms numbered as in the SMILES, hydrogens last):

NCCC(=O)COS(=O)(=O)O:

bond     length (Å)
N1-C2    1.474
C2-C3    1.539
C3-C4    1.510
C4=O5    1.208
C4-C6    1.524
C6-O7    1.429
O7-S8    1.595
S8=O9    1.409
S8=O10   1.427
S8-O11   1.533
N1-H12   1.013
N1-H13   1.013
C2-H14   1.090
C2-H15   1.089
C3-H16   1.087
C3-H17   1.090
C6-H18   1.089
C6-H19   1.086
O11-H20  1.032

angle       value (degrees)
N1-C2-C3    110.6
C2-C3-C4    110.3
C3-C4-O5    123.1
C3-C4-C6    118.0
O5-C4-C6    118.8
C4-C6-O7    111.7
C6-O7-S8    120.6
O7-S8-O9    107.9
O7-S8-O10   107.4
O7-S8-O11   100.0
O9-S8-O10   120.8
O9-S8-O11   108.2
O10-S8-O11  110.5

C/C(=N/O)[S@@](C)=O:

bond    length (Å)
C1-C2   1.488
C2=N3   1.274
N3-O4   1.407
C2-S5   1.817
S5-C6   1.802
S5=O7   1.481
C1-H8   1.089
C1-H9   1.088
C1-H10  1.086
O4-H11  0.960
C6-H12  1.088
C6-H13  1.087
C6-H14  1.087

angle     value (degrees)
C1-C2-N3  120.5
C1-C2-S5  116.3
N3-C2-S5  123.2
C2-N3-O4  111.2
C2-S5-C6  94.7
C2-S5-O7  105.5
C6-S5-O7  106.9

C/C(=N\O)[S@@](C)=O:

bond    length (Å)
C1-C2   1.490
C2=N3   1.274
N3-O4   1.402
C2-S5   1.811
S5-C6   1.793
S5=O7   1.481
C1-H8   1.086
C1-H9   1.087
C1-H10  1.090
O4-H11  0.960
C6-H12  1.087
C6-H13  1.086
C6-H14  1.087

angle     value (degrees)
C1-C2-N3  127.1
C1-C2-S5  116.3
N3-C2-S5  116.5
C2-N3-O4  111.0
C2-S5-C6  97.5
C2-S5-O7  106.0
C6-S5-O7  107.5